Bond lengths and angles of Cc1nc(C(F)(F)C#N)c(NN[C@@H](CO)N(C)C)c2cnnnc12 (computed, gas phase, atoms numbered as in the SMILES, hydrogens last)

| bond | length (Å) |
| --- | --- |
| C1-C2 | 1.492 |
| C2:N3 | 1.312 |
| N3:C4 | 1.355 |
| C4-C5 | 1.509 |
| C5-F6 | 1.364 |
| C5-F7 | 1.359 |
| C5-C8 | 1.478 |
| C8#N9 | 1.154 |
| C4:C10 | 1.380 |
| C10-N11 | 1.397 |
| N11-N12 | 1.437 |
| N12-C13 | 1.465 |
| C13-C14 | 1.525 |
| C14-O15 | 1.410 |
| C13-N16 | 1.459 |
| N16-C17 | 1.457 |
| N16-C18 | 1.456 |
| C10:C19 | 1.422 |
| C19:C20 | 1.413 |
| C20:N21 | 1.310 |
| N21:N22 | 1.368 |
| N22:N23 | 1.286 |
| N23:C24 | 1.367 |
| C24:C2 | 1.428 |
| C24:C19 | 1.391 |

| angle | value (degrees) |
| --- | --- |
| C1-C2-N3 | 119.1 |
| C1-C2-C24 | 121.3 |
| N3-C2-C24 | 119.6 |
| C2-N3-C4 | 120.2 |
| N3-C4-C5 | 114.4 |
| N3-C4-C10 | 125.1 |
| C5-C4-C10 | 120.5 |
| C4-C5-F6 | 110.0 |
| C4-C5-F7 | 110.8 |
| C4-C5-C8 | 113.6 |
| F6-C5-F7 | 105.7 |
| F6-C5-C8 | 108.0 |
| F7-C5-C8 | 108.3 |
| C5-C8-N9 | 176.4 |